Bond lengths and angles of C1CO[C@@H]2[C@@H](C1)C[C@@H]1NCN[C@@H]21, calculated (gas phase, atoms numbered as in the SMILES, hydrogens last)

bond: length (Å)
C1-C2: 1.526
C2-O3: 1.424
O3-C4: 1.408
C4-C5: 1.545
C5-C6: 1.516
C5-C7: 1.557
C7-C8: 1.526
C8-N9: 1.457
N9-C10: 1.475
C10-N11: 1.507
N11-C12: 1.450
C6-C1: 1.533
C12-C8: 1.522
C12-C4: 1.506
C1-H13: 1.092
C1-H14: 1.091
C2-H15: 1.098
C2-H16: 1.088
C4-H17: 1.100
C5-H18: 1.094
C6-H19: 1.094
C6-H20: 1.091
C7-H21: 1.089
C7-H22: 1.090
C8-H23: 1.095
N9-H24: 1.015
C10-H25: 1.088
C10-H26: 1.089
N11-H27: 1.009
C12-H28: 1.101

angle: value (degrees)
C2-C1-C6: 112.2
C1-C2-O3: 112.9
C2-O3-C4: 108.6
O3-C4-C5: 110.6
O3-C4-C12: 118.0
C5-C4-C12: 99.6
C4-C5-C6: 108.9
C4-C5-C7: 106.1
C6-C5-C7: 121.3
C5-C6-C1: 106.9
C5-C7-C8: 101.5
C7-C8-N9: 126.6
C7-C8-C12: 105.6
N9-C8-C12: 103.8